Vibrations (computed, gas phase, harmonic)

Clc1ccc2nc(Cc3ccccc3)[nH]c2c1, C14H11ClN2

Frequencies (harmonic, cm-1): 15, 22, 39, 92, 158, 181, 234, 271, 285, 332, 360, 383, 410, 431, 463, 480, 492, 569, 610, 612, 628, 676, 706, 716, 721, 766, 780, 830, 835, 857, 861, 863, 928, 935, 950, 963, 991, 1008, 1009, 1019, 1050, 1085, 1100, 1139, 1173, 1186, 1200, 1215, 1229, 1244, 1296, 1309, 1320, 1339, 1356, 1365, 1436, 1479, 1485, 1490, 1511, 1534, 1581, 1626, 1633, 1654, 1670, 3048, 3114, 3170, 3174, 3189, 3198, 3205, 3210, 3212, 3219, 3656
Zero-point energy: 572 kJ/mol
Entropy at 298.15 K (vibrations below 60 cm^-1 counted as 60): 485.2 J/(mol K)
Rotational constants (GHz): 0.994, 0.190, 0.171

Clc1nc2ccc(Br)cc2[nH]1, C7H4BrClN2

Frequencies (harmonic, cm-1): 73, 145, 167, 253, 268, 283, 354, 419, 438, 451, 493, 603, 628, 683, 691, 762, 830, 838, 858, 925, 967, 984, 1072, 1141, 1176, 1242, 1290, 1298, 1351, 1414, 1476, 1509, 1533, 1625, 1667, 3208, 3215, 3222, 3677
Zero-point energy: 259 kJ/mol
Entropy at 298.15 K (vibrations below 60 cm^-1 counted as 60): 399.4 J/(mol K)
Rotational constants (GHz): 2.963, 0.261, 0.240

Clc1nc2ccc(C3CC3)cc2[nH]1, C10H9ClN2

Frequencies (harmonic, cm-1): 50, 80, 131, 162, 231, 252, 310, 344, 408, 413, 418, 457, 504, 536, 635, 647, 681, 744, 768, 797, 825, 834, 844, 860, 912, 926, 964, 967, 984, 1050, 1072, 1073, 1133, 1142, 1157, 1191, 1206, 1237, 1248, 1293, 1306, 1357, 1420, 1429, 1476, 1478, 1517, 1529, 1550, 1628, 1680, 3143, 3147, 3173, 3180, 3181, 3212, 3230, 3243, 3679
Zero-point energy: 449 kJ/mol
Entropy at 298.15 K (vibrations below 60 cm^-1 counted as 60): 426.1 J/(mol K)
Rotational constants (GHz): 2.135, 0.339, 0.299

FC(F)(F)c1ccc2nc(S)[nH]c2c1, C8H5F3N2S

Frequencies (harmonic, cm-1): 12, 67, 131, 141, 174, 229, 246, 272, 300, 383, 408, 417, 446, 448, 483, 549, 585, 626, 672, 679, 691, 772, 776, 841, 843, 883, 910, 949, 973, 984, 1074, 1146, 1172, 1186, 1203, 1250, 1275, 1308, 1363, 1380, 1429, 1486, 1508, 1554, 1634, 1679, 2723, 3207, 3212, 3221, 3670
Zero-point energy: 320 kJ/mol
Entropy at 298.15 K (vibrations below 60 cm^-1 counted as 60): 448.2 J/(mol K)
Rotational constants (GHz): 1.982, 0.270, 0.248

FC(F)(F)c1nc2ccc(Br)cc2[nH]1, C8H4BrF3N2

Frequencies (harmonic, cm-1): 10, 61, 109, 132, 203, 241, 244, 299, 358, 376, 399, 439, 488, 492, 560, 595, 605, 617, 692, 744, 751, 766, 831, 839, 860, 928, 971, 980, 1070, 1137, 1154, 1207, 1226, 1242, 1258, 1303, 1330, 1360, 1466, 1475, 1518, 1595, 1622, 1668, 3209, 3214, 3222, 3671
Zero-point energy: 296 kJ/mol
Entropy at 298.15 K (vibrations below 60 cm^-1 counted as 60): 448.9 J/(mol K)
Rotational constants (GHz): 1.918, 0.184, 0.173

Fc1ccc2nc(Br)[nH]c2c1, C7H4BrFN2

Frequencies (harmonic, cm-1): 81, 162, 198, 272, 286, 371, 378, 420, 442, 480, 515, 623, 636, 673, 759, 780, 827, 840, 847, 961, 967, 977, 1122, 1148, 1194, 1238, 1284, 1326, 1364, 1412, 1478, 1520, 1545, 1643, 1679, 3211, 3221, 3224, 3677
Zero-point energy: 262 kJ/mol
Entropy at 298.15 K (vibrations below 60 cm^-1 counted as 60): 388.2 J/(mol K)
Rotational constants (GHz): 3.407, 0.334, 0.304